Calculated positions (Å) and forces (eV/Å, ±0.009), one bond to hydrogen stretched or pressed. Atoms in the order of the SMILES, hydrogens last

| molecule | bond | relaxed length (Å) | length (Å) | force on H, away from its neighbour (eV/Å) | energy above the relaxed shape (eV) |
| --- | --- | --- | --- | --- | --- |
| C=C[C@H](OC/C=C\CC(C)=O)[S@](C)=O | C13–H30 | 1.08 | 1.19 | -2.71 | 0.16 |

C=C[C@H](OC/C=C\CC(C)=O)[S@](C)=O

C1: at (4.03, -0.18, -0.79); force (0.01, 0.01, -0.05)
C2: at (2.93, -0.02, -0.06); force (0.00, 0.01, -0.01)
C3: at (1.55, -0.17, -0.61); force (-0.01, -0.01, 0.02)
O4: at (0.75, 0.89, -0.17); force (-0.01, 0.00, -0.01)
C5: at (-0.27, 1.28, -1.11); force (0.02, 0.04, -0.02)
C6: at (-1.11, 2.33, -0.47); force (0.03, 0.00, -0.01)
C7: at (-2.29, 2.10, 0.12); force (-0.02, -0.01, 0.01)
C8: at (-2.95, 0.77, 0.31); force (0.02, 0.00, 0.00)
C9: at (-2.99, 0.46, 1.80); force (-0.03, 0.01, 0.00)
C10: at (-1.76, -0.18, 2.38); force (0.01, 0.01, 0.03)
O11: at (-3.96, 0.74, 2.47); force (0.02, -0.01, -0.01)
S12: at (0.78, -1.72, 0.05); force (0.08, 0.01, 0.04)
C13: at (1.71, -2.87, -0.98); force (2.36, 0.12, 0.59)
O14: at (-0.62, -1.74, -0.47); force (0.02, -0.01, -0.03)
H15: at (3.98, -0.41, -1.84); force (0.00, 0.00, 0.04)
H16: at (5.01, -0.06, -0.35); force (0.00, 0.00, 0.00)
H17: at (2.98, 0.24, 0.99); force (0.00, 0.00, 0.01)
H18: at (1.55, -0.25, -1.70); force (0.00, 0.00, -0.01)
H19: at (-0.85, 0.40, -1.39); force (-0.01, -0.02, 0.00)
H20: at (0.23, 1.67, -2.00); force (-0.01, 0.00, 0.02)
H21: at (-0.73, 3.34, -0.49); force (0.00, -0.01, 0.00)
H22: at (-2.81, 2.94, 0.56); force (0.00, 0.00, 0.00)
H23: at (-3.98, 0.81, -0.04); force (-0.01, 0.00, 0.00)
H24: at (-2.41, -0.03, -0.20); force (-0.01, 0.00, 0.00)
H25: at (-1.65, -1.18, 1.95); force (0.00, -0.02, -0.01)
H26: at (-1.84, -0.24, 3.46); force (0.00, 0.00, -0.01)
H27: at (-0.88, 0.39, 2.09); force (0.00, 0.00, -0.01)
H28: at (1.32, -3.86, -0.76); force (0.08, -0.01, 0.03)
H29: at (1.53, -2.62, -2.02); force (0.08, 0.01, 0.00)
H30: at (2.87, -2.81, -0.70); force (-2.63, -0.14, -0.63)